Isomers (computed, gas phase, 298.15 K, ±0.012 eV)

C5H6F3NO4S

isomer: relative enthalpy (eV)
CS(=O)(=O)/C=N\C(=O)COC(F)(F)F: 0.000
CS(=O)(=O)/C=N/C(=O)COC(F)(F)F: 0.025

C7H10O2

CC(=O)OC1=CCCC1: 0.000
O=C[C@@H]1CCC[C@H]1C=O: 0.292
C=C(C)/C=C/C(=O)OC: 0.440
O=C/C=C/C=C/CCO: 1.117
CC#CCO/C=C/OC: 3.221

C10H14N2O5

CC(C)(C/C=N/O)c1occc1OC[N+](=O)[O-]: 0.000
CC(C)(C/C=N\O)c1occc1OC[N+](=O)[O-]: 0.035